Calculated tautomers (isolated molecules, 298.15 K, from a machine-learned potential, ±2 kJ/mol)

{"tautomer_a": "CCc1nc(C2CC2)cs1", "tautomer_b": "CC=C1NC(C2CC2)=CS1", "delta_h_a_to_b_kj_per_mol": 94, "delta_g_a_to_b_kj_per_mol": 91}
{"tautomer_a": "CCc1nc(C=O)cs1", "tautomer_b": "CC=C1NC(C=O)=CS1", "delta_h_a_to_b_kj_per_mol": 78, "delta_g_a_to_b_kj_per_mol": 74}
{"tautomer_a": "CCc1nc(Cc2ccccc2)cs1", "tautomer_b": "CC=C1NC(Cc2ccccc2)=CS1", "delta_h_a_to_b_kj_per_mol": 88, "delta_g_a_to_b_kj_per_mol": 87}
{"tautomer_a": "CCc1nc(OC(C)=O)cs1", "tautomer_b": "CC=C1NC(OC(C)=O)=CS1", "delta_h_a_to_b_kj_per_mol": 96, "delta_g_a_to_b_kj_per_mol": 94}
{"tautomer_a": "CCc1nc(OC(C)=O)cs1", "tautomer_b": "C=C(O)Oc1csc(CC)n1", "delta_h_a_to_b_kj_per_mol": 100, "delta_g_a_to_b_kj_per_mol": 103}
{"tautomer_a": "CCc1nc(OC)cs1", "tautomer_b": "CC=C1NC(OC)=CS1", "delta_h_a_to_b_kj_per_mol": 93, "delta_g_a_to_b_kj_per_mol": 92}
{"tautomer_a": "CCc1nc(S(C)(=O)=O)cs1", "tautomer_b": "CC=C1NC(S(C)(=O)=O)=CS1", "delta_h_a_to_b_kj_per_mol": 87, "delta_g_a_to_b_kj_per_mol": 85}